Computed conformers of CN(Cc1ccc(F)cc1)C(=O)CCCO (isolated molecules, atoms numbered as in the SMILES, hydrogens last, ±0.4 kJ/mol)

conformer	shape	ΔE (kJ/mol)
1	C1-N2-C3-C4 76°; N2-C3-C4-C5 -149°; C1-N2-C11-O12 6°; N2-C11-C13-C14 163°; C11-C13-C14-C15 -77°; hydrogen bond O16-H···O12 2.05 Å	0.0
2	C1-N2-C3-C4 60°; N2-C3-C4-C5 -143°; C1-N2-C11-O12 0°; N2-C11-C13-C14 87°; C11-C13-C14-C15 60°; hydrogen bond O16-H···O12 2.00 Å	2.4
3	C1-N2-C3-C4 71°; N2-C3-C4-C5 -106°; C1-N2-C11-O12 -170°; N2-C11-C13-C14 -179°; C11-C13-C14-C15 -69°; hydrogen bond O16-H···O12 1.83 Å	5.9
4	C1-N2-C3-C4 79°; N2-C3-C4-C5 69°; C1-N2-C11-O12 -178°; N2-C11-C13-C14 82°; C11-C13-C14-C15 64°; hydrogen bond O16-H···O12 2.02 Å	6.2
5	C1-N2-C3-C4 69°; N2-C3-C4-C5 -155°; C1-N2-C11-O12 -3°; N2-C11-C13-C14 91°; C11-C13-C14-C15 48°; hydrogen bond O16-H···O12 2.04 Å	6.6